Geometry (computed, gas phase, Å, at the energy minimum):

23
C6H13BrN2O
H -0.3058 0.4063 2.5457
C -0.5036 0.3584 -2.2360
H -0.4043 0.8865 -3.1823
C 0.0274 2.4250 -1.1508
H -1.9136 -0.2891 2.2396
C -0.8863 -0.2459 1.8838
H 0.1470 2.8905 -2.1273
H -1.5577 0.3666 -1.9396
H 0.4271 -1.6733 -0.6621
H 0.7138 2.9057 -0.4559
C 0.3906 0.3808 0.0218
Br 1.8863 -3.2271 1.3239
O -0.9250 0.2946 0.5786
H -0.9985 2.5934 -0.8050
H -0.2258 -2.0318 2.8920
N 0.3585 1.0108 -1.2580
H 2.0291 -0.9297 -0.4228
H -0.8905 -2.3051 1.2624
C -0.2780 -1.6364 1.8792
C 1.0195 -1.0075 -0.0266
N 1.0809 -1.5067 1.3509
H -0.1922 -0.6699 -2.3971
H 1.0011 1.0042 0.6858

Structure: CN(C)[C@@H]1CN(Br)CCO1

24
C7H13N3O
H 0.5468 0.1409 -1.4418
H 0.4724 2.3686 -0.7850
N 1.8516 0.6739 0.7753
H -2.3333 -0.2873 -1.9634
H -2.0378 -1.9744 -2.4264
O -0.7889 0.8967 -0.0736
H 1.6817 2.6798 1.3220
H -0.8887 -0.7217 -2.9001
C -1.6692 -1.7904 0.1639
H -1.0945 -2.0721 1.0419
C -0.0144 2.0596 0.1467
C 2.9796 0.4751 1.4723
H -2.1795 -2.6814 -0.1965
H 1.7231 -1.3098 0.1298
H -0.7008 2.8407 0.4656
H 0.5517 1.5970 2.1674
C 1.0347 1.8123 1.2085
H 0.5827 -0.8844 1.4283
H -2.4210 -1.0501 0.4560
C 1.0610 -0.5360 0.5093
N -0.7929 -1.3076 -0.8969
C 0.0186 -0.1914 -0.5403
N 3.9772 0.3116 2.0453
C -1.5598 -1.0498 -2.1083

Structure: CN(C)[C@@H]1CN(C#N)CCO1